Calculated geometry of CCOC(=N)Cc1ccc([N+](=O)[O-])cc1, C10H12N2O3 (gas phase, Å, at the energy minimum)

Rotational constants (GHz): 2.344, 0.207, 0.203

27
CCOC(=N)Cc1ccc([N+](=O)[O-])cc1
H 1.587 -0.084 1.945
H -1.814 -0.598 0.655
C 1.081 0.812 1.612
H -0.974 -5.010 -1.214
C -0.551 -3.094 -2.089
O 2.619 4.537 2.321
C 1.648 2.053 1.868
H 0.529 -3.220 -2.148
H -0.435 -1.365 1.407
H -0.855 -2.465 -2.925
H 2.583 2.155 2.395
C -1.281 -4.412 -2.070
H -2.356 -4.257 -2.017
H -1.715 1.791 -0.025
N 1.566 4.503 1.701
C -0.724 -0.644 0.642
O 0.966 5.485 1.290
C -0.775 1.866 0.504
C -0.133 0.703 0.934
N 0.446 -0.698 -1.578
H -1.056 -4.968 -2.979
O -0.869 -2.419 -0.862
H 0.773 0.213 -1.273
H -0.709 4.025 0.426
C -0.225 3.117 0.748
C -0.307 -1.210 -0.697
C 0.979 3.185 1.430